Calculated geometry (isolated molecules, Å, at the energy minimum)

30
C8H15N4O2P
O -0.592 0.980 1.611
H -2.057 -1.777 -2.245
H -0.464 -1.727 -4.076
H 0.680 0.449 -4.512
C 0.390 0.748 2.531
H 0.767 3.289 3.724
H 0.113 2.507 5.006
H 0.368 0.348 -0.102
O -0.330 -0.637 -2.331
H 2.538 0.451 4.778
N 1.830 0.317 4.080
H 1.979 -0.010 -3.404
H 0.846 -2.198 -2.982
C 1.233 -0.392 -4.098
H -3.280 0.872 -1.491
C 0.960 -0.513 2.389
N 0.882 2.507 4.352
C 0.298 -1.341 -3.390
P -1.925 -0.600 -0.138
C -0.320 -0.090 0.623
C -1.221 -1.457 -1.610
C -2.389 1.009 -0.879
H -0.308 -1.880 1.642
H -0.714 -2.362 -1.253
C 0.968 1.297 3.644
N 1.852 -0.805 3.312
H -1.587 1.414 -1.493
N 0.362 -1.197 1.300
H 1.745 -0.905 -4.910
H -2.625 1.702 -0.074

Structure: CCOC[P@](C)[C@@H]1Nc2n[nH]c(N)c2O1

52
C14H29NO4P2S2
S 3.003 -1.024 0.654
C -1.074 -2.439 -0.518
S 0.345 -2.339 0.578
H -1.910 0.892 -3.386
H -4.783 -0.066 -0.811
H 0.207 -0.295 -5.541
H 4.031 2.825 3.097
P -2.828 -0.839 -1.984
H -1.745 -0.482 0.214
C 1.958 1.181 1.976
H -1.251 1.037 -1.740
H -0.589 1.229 -5.132
H -0.022 0.348 1.992
C 3.498 2.441 3.968
H 0.083 1.897 1.163
H 1.018 0.910 -0.679
H 0.229 3.719 2.593
H -3.771 -3.831 0.854
H 0.748 1.333 -3.007
C 0.633 0.387 -3.551
H -3.524 1.180 -0.756
H 1.914 4.054 2.134
O 1.108 -3.533 0.361
O -0.354 -0.410 -2.913
H 3.532 3.188 4.760
H 1.139 1.207 -5.469
C 0.324 0.648 -5.011
C -2.863 -3.233 0.827
P 1.736 2.073 3.592
C -2.133 -1.342 -0.333
H 1.322 4.450 3.758
H -2.424 -3.183 1.824
C -1.851 -3.722 -0.193
C 0.596 0.948 1.323
C 1.339 -0.964 -0.072
C -4.008 0.434 -1.388
N 0.633 0.284 0.016
H -4.476 0.929 -2.238
H 4.005 1.550 4.336
H -2.355 -4.050 -1.101
C 2.659 -0.151 2.207
H 2.580 1.801 1.318
H 1.566 -0.169 -3.461
H -1.209 -4.522 0.168
H -0.649 -2.449 -1.522
C 1.259 3.728 2.944
H 3.643 -0.016 2.655
C -1.504 0.328 -2.538
H 1.468 -1.221 -1.124
O -3.221 -1.923 0.389
O -0.097 -2.006 1.908
H 2.065 -0.793 2.859

Structure: CCOC[P@](C)[C@H]1OCC[C@@H]1S(=O)(=O)[C@H]1NC[C@@H](P(C)C)CS1

52
C14H29NO4P2S2
N -0.307 -1.483 -0.499
H -2.628 1.888 -1.529
P 1.446 -3.490 2.596
H -2.555 2.100 -4.429
O -3.251 0.846 0.648
H 0.077 1.220 -0.336
H 0.132 -2.470 4.432
C 0.603 -1.796 0.596
C -1.255 -2.763 1.991
H -1.233 -1.936 2.697
O -1.232 3.394 -1.751
H 2.526 2.873 -1.115
H 1.261 1.324 -3.982
S -1.870 0.455 0.716
C -1.538 2.014 -1.593
H 3.309 -0.072 -1.472
H -0.261 -4.888 3.723
P -0.943 0.993 -3.015
H -1.096 3.092 -4.279
C -1.647 -1.133 -0.190
H 0.051 -3.849 0.686
H 0.978 2.469 -2.652
C 0.730 -5.032 3.291
C -1.472 3.970 -0.470
C 0.850 1.430 -2.971
H 4.050 2.149 -0.608
C -1.466 2.076 -4.396
H 1.867 -2.549 4.780
O 1.487 0.524 -2.083
H 3.336 1.131 -2.766
C 1.127 -2.350 4.004
C -0.920 1.642 -0.228
C 2.995 1.945 -0.789
H 0.158 3.237 0.767
H 0.115 -0.881 -1.194
H -1.633 -3.650 2.497
H -2.549 4.074 -0.312
H 0.745 -0.951 1.281
C 0.119 -3.009 1.386
H 2.541 1.638 0.153
O -1.223 0.351 2.000
C 2.849 0.850 -1.827
H 1.567 -2.027 0.144
S -2.523 -2.406 0.737
H 0.675 -5.793 2.512
H -1.007 4.952 -0.455
C -0.874 2.987 0.533
H -2.212 -0.983 -1.112
H -1.110 1.654 -5.335
H 1.395 -5.401 4.071
H 1.249 -1.316 3.682
H -1.435 2.954 1.465

Structure: CCOC[P@](C)[C@@H]1OCC[C@H]1S(=O)(=O)[C@H]1NC[C@@H](P(C)C)CS1

30
C11H16NOP
C 0.123 1.319 -4.821
C 1.443 -1.022 3.242
C -0.710 0.681 -0.049
H -3.403 0.238 1.326
H 0.707 -3.027 3.447
H 2.460 -2.873 3.619
H -0.142 1.056 3.642
H 0.928 -1.792 -3.798
C 0.582 -0.767 -3.761
C 0.574 0.011 -4.916
P -1.277 1.373 1.526
H 1.713 -2.762 2.020
H -2.152 -0.895 1.891
C -2.541 0.117 1.979
H 1.001 1.351 2.324
O 0.324 -0.598 2.487
H -0.653 2.801 -3.464
C 0.102 0.789 2.604
C -0.295 1.788 -3.584
N 0.184 -0.332 -2.569
H 0.098 1.961 -5.690
H 2.340 -0.498 2.892
H 1.297 -0.760 4.297
H 0.912 -0.404 -5.854
C -0.691 1.425 -1.164
H -1.016 2.459 -1.126
H -0.383 -0.352 -0.101
C -0.251 0.935 -2.479
H -2.863 0.291 3.006
C 1.590 -2.514 3.072

Structure: CCOC[P@](C)/C=C/c1ccccn1

48
C13H27ClN3O3P
C 0.974 3.340 1.062
H 1.708 -2.646 -1.302
O -1.121 -1.756 -3.657
H 2.015 4.656 2.977
H -1.025 -4.296 -3.905
N 1.193 -3.283 -0.704
C 0.943 4.856 2.876
H 0.443 -0.099 -1.542
H 1.139 6.987 2.735
Cl -1.746 0.746 -2.951
C 0.707 6.170 2.158
C -0.539 -0.521 1.380
H -1.261 -4.306 -0.250
H -0.597 -4.735 -2.242
C -0.534 -3.955 -2.994
O -1.731 -0.743 1.432
H -2.209 1.602 0.006
H 1.032 0.683 2.222
C -1.563 2.460 0.183
C 0.022 -2.567 -0.185
H -1.869 2.973 1.093
H 2.019 3.082 1.274
C 0.024 0.805 1.822
C 0.479 -1.505 0.837
N 2.022 -3.783 0.349
C -0.669 -1.865 -1.360
H -1.652 3.127 -0.674
H -1.790 -3.045 0.884
H 1.166 6.182 1.171
H -1.517 -1.318 -0.937
C -0.928 -3.562 0.471
H -0.403 -4.078 1.273
H 0.120 -0.200 -4.051
H 0.977 4.127 0.299
C -1.224 -2.686 -2.544
H 2.794 -3.155 0.539
H 2.413 -4.658 0.031
H 0.515 -3.772 -3.206
H -0.360 6.351 2.047
H 0.512 4.890 3.875
N 0.226 -0.938 -2.071
P 0.161 1.872 0.308
C -0.475 -0.631 -3.257
H -2.284 -2.874 -2.384
H 1.307 -0.927 0.413
O 0.315 3.752 2.238
H -0.624 1.272 2.560
H 0.892 -2.030 1.704

Structure: CCOC[P@](C)CC(=O)C[C@](C)(NN)[C@H]1N[C@H](Cl)O[C@H]1C

48
C13H27ClN3O3P
C -0.334 1.782 1.735
C -1.350 -2.027 0.399
C 2.199 -0.370 -0.051
H 0.112 3.914 -0.149
N 0.100 -3.683 2.156
N 0.996 -1.801 -1.393
O -2.167 0.315 2.127
H 3.305 -2.202 0.265
N 0.835 -2.829 1.275
C 2.036 -1.205 -2.175
C -0.964 0.438 2.014
C -2.385 2.509 -0.043
P -1.562 3.137 1.482
H 4.201 -0.708 0.565
C -1.072 0.951 -3.086
H 0.306 2.041 2.585
H -0.433 -1.385 2.950
H -2.879 3.369 -0.514
H -0.186 1.576 -3.189
H 0.165 -1.970 -1.941
C -0.041 -0.754 2.153
H -0.977 5.217 0.374
H -1.870 -1.166 -0.019
H -3.156 1.791 0.249
H 0.313 4.678 1.443
O -1.471 1.912 -0.948
C 0.050 -1.649 0.901
C 0.779 -0.922 -0.235
H 0.150 -0.066 -0.511
H 0.964 -0.429 2.426
H 2.992 -1.284 1.733
H 2.167 0.634 0.368
H -2.954 0.969 -2.028
H 0.323 1.694 0.866
C -0.413 4.344 0.702
Cl 3.298 -2.468 -2.618
H -1.956 -2.412 1.216
C 3.235 -1.200 0.677
H 0.775 -4.192 2.707
C -2.087 1.619 -2.190
H -2.450 2.548 -2.644
H 1.077 -3.312 0.415
H -0.769 -0.009 -2.669
H -0.453 -4.359 1.641
H 1.733 -0.828 -3.147
O 2.588 -0.188 -1.432
H -1.272 -2.799 -0.370
H -1.496 0.778 -4.074

Structure: CCOC[P@](C)CC(=O)C[C@](C)(NN)[C@@H]1N[C@H](Cl)O[C@@H]1C